**Bonds broken and formed (calculated, isolated molecules, 298.15 K, bond dissociation enthalpies in kcal/mol, ±0.5 kcal/mol)**

NC(=O)CNC(=O)NCCl + ClCl → NC(=O)CCl + O=C(NCl)NCCl
Broken: C-N in NC(=O)CNC(=O)NCCl 90.4, Cl-Cl in ClCl 57.8
Formed: C-Cl in NC(=O)CCl 80.2, N-Cl in O=C(NCl)NCCl 62.1
ΔH = 148.2 - 142.3 = 5.9 kcal/mol